## Calculated enthalpies of isomers (isolated molecules, 298.15 K, machine-learned potential, ±0.4 kcal/mol)

### C12H11NO2

isomer: enthalpy above the lowest of these (kcal/mol)
CC(C)C(=O)C(=O)c1ccc(C#N)cc1: 8.2
COc1ccc(-c2cc[nH]c(=O)c2)cc1: 0.8
COc1ccc(-c2ccnc(O)c2)cc1: 0.0

### C20H29NOS2

CCc1ccccc1[C@H](C)[C@]12CCSC[C@@H](/C=N/O)C[C@H]1CCS2: 1.8
CCc1ccccc1[C@H](C)[C@]12CCSC[C@H](/C=N\O)C[C@H]1CCS2: 1.0
CCc1ccccc1[C@H](C)[C@]12CCSC[C@@H](/C=N/O)C[C@@H]1CCS2: 0.1
CCc1ccccc1[C@H](C)[C@]12CCSC[C@H](/C=N/O)C[C@@H]1CCS2: 0.0

### C8H6S

C#Cc1cscc1C=C: 16.2
C#C/C=C/c1cccs1: 14.5
C#Cc1cccc(S)c1: 0.0